Enthalpies of isomers, calculated (gas phase, 298.15 K, from a machine-learned potential, ±0.2 kcal/mol)

C10H19NO

isomer: ΔH relative to the lowest isomer listed (kcal/mol)
- C1COCC[C@H]2CCNC[C@H]2C1: 2.3
- C1COCC[C@H]2CCNC[C@@H]2C1: 0.0

C11H20BN3O5S

- CCN(c1cocn1)S(=O)(=O)[C@H]1CCC[C@H]1N(C)B(O)O: 5.2
- CCN(c1cocn1)S(=O)(=O)[C@H]1CCC[C@@H]1N(C)B(O)O: 0.0

C6H8F2O2

- COC(=O)/C=C(/C)C(F)F: 0.2
- COC(=O)/C=C(\C)C(F)F: 0.0

C11H9N3O2

- CC(=O)c1cnccc1/C=N\c1cnco1: 5.6
- CC(=O)c1cnccc1/C=N/c1cnco1: 0.0

C12H19N5O3

- O=C(Nc1cccnn1)N[C@]1(CCO)CCN[C@H](O)C1: 0.3
- O=C(Nc1cccnn1)N[C@]1(CCO)CCN[C@@H](O)C1: 0.0

C13H18Si

- Cc1ccc([C@H]2C=CCC[C@H]2[SiH3])cc1: 0.4
- Cc1ccc([C@H]2C=CCC[C@@H]2[SiH3])cc1: 0.0